Deprotonation enthalpies, computed (isolated molecules, 298.15 K, ±2 kJ/mol):

C#CCCC(C)S(C)(=O)=O:

ion formed: atom | deprotonation enthalpy (kJ/mol)
C#CCCC(C)S([CH2-])(=O)=O: C | 1520
C#CCC[C-](C)S(C)(=O)=O: C | 1532
[C-]#CCCC(C)S(C)(=O)=O: C | 1535

O=C1NC(c2ccc(Cl)cc2)C1CO:

O=C1[N-]C(c2ccc(Cl)cc2)C1CO: N | 1439
O=C1NC(c2ccc(Cl)cc2)[C-]1CO: C | 1503
O=C1NC(c2ccc(Cl)cc2)C1C[O-]: O | 1504

C=CC1CCC(N)CC1:

C=CC1CCC([NH-])CC1: N | 1644

CC(=O)Nc1cccc2cc(O)[nH]c12:

CC(=O)Nc1cccc2cc([O-])[nH]c12: O | 1387
CC(=O)Nc1cccc2cc(O)[n-]c12: N | 1404
CC(=O)[N-]c1cccc2cc(O)[nH]c12: N | 1431
[CH2-]C(=O)Nc1cccc2cc(O)[nH]c12: C | 1495